Isomers (calculated, gas phase, 298.15 K, ±0.01 eV):

**C9H16OS**

isomer: enthalpy above the lowest of these (eV)
C1CC[C@@H]2OCSCC[C@H]2C1: 0.000
C1CC[C@@H]2OCSCC[C@@H]2C1: 0.093

**C6H11NO2S**

COC/N=C/C=C/[S@@](C)=O: 0.000
COC/N=C/C=C\[S@@](C)=O: 0.109
COC/N=C\C=C\[S@@](C)=O: 0.145
COC/N=C\C=C/[S@@](C)=O: 0.311

**C7H11ClN2O4**

CC(=O)N[C@@H](C[N+](=O)[O-])O[C@H]1C[C@@H]1Cl: 0.000
CC(=O)N[C@@H](C[N+](=O)[O-])O[C@H]1C[C@H]1Cl: 0.032
CC(=O)N[C@@H](C[N+](=O)[O-])O[C@@H]1C[C@@H]1Cl: 0.050
CC(=O)N[C@@H](C[N+](=O)[O-])O[C@@H]1C[C@H]1Cl: 0.054

**C5H7F2NO**

FC(F)/C=N/C[C@@H]1CO1: 0.000
FC(F)/C=N\C[C@@H]1CO1: 0.157

**C10H7F3N6O2**

O=C(Oc1cnccn1)[C@@H]1Nc2nn[nH]c2[C@H]1C(F)(F)F: 0.000
O=C(Oc1cnccn1)[C@@H]1Nc2nn[nH]c2[C@@H]1C(F)(F)F: 0.142

**C9H15N3O3S2**

C#C[C@@H]1CCSC[C@@](NO)(/C(=N/O)NO)[C@@H]1S: 0.000
C#C[C@@H]1CCSC[C@](NO)(/C(=N/O)NO)[C@@H]1S: 0.097
C#C[C@@H]1CCSC[C@@](NO)(/C(=N\O)NO)[C@@H]1S: 0.102
C#C[C@@H]1CCSC[C@@](NO)(/C(=N\O)NO)[C@H]1S: 0.255